Calculated conformers (isolated molecules, atoms numbered as in the SMILES, hydrogens last, ±0.1 kcal/mol):

**C=CC/C=C/[C@@H](C=O)C1CC1**

| conformer | shape | relative energy (kcal/mol) |
| --- | --- | --- |
| 1 | C1-C2-C3-C4 118°; C2-C3-C4-C5 116°; C4-C5-C6-C7 -120°; C5-C6-C7-O8 -107°; C5-C6-C9-C10 156° | 0.00 |
| 2 | C1-C2-C3-C4 -118°; C2-C3-C4-C5 -115°; C4-C5-C6-C7 110°; C5-C6-C7-O8 112°; C5-C6-C9-C10 150° | 0.04 |
| 3 | C1-C2-C3-C4 117°; C2-C3-C4-C5 119°; C4-C5-C6-C7 109°; C5-C6-C7-O8 111°; C5-C6-C9-C10 150° | 0.06 |
| 4 | C1-C2-C3-C4 117°; C2-C3-C4-C5 -11°; C4-C5-C6-C7 -118°; C5-C6-C7-O8 -108°; C5-C6-C9-C10 155° | 0.25 |
| 5 | C1-C2-C3-C4 11°; C2-C3-C4-C5 -117°; C4-C5-C6-C7 125°; C5-C6-C7-O8 5°; C5-C6-C9-C10 154° | 0.27 |

**C=C/C=C(/C(=O)Oc1ccccc1)S(C)(=O)=O**

| conformer | shape | relative energy (kcal/mol) |
| --- | --- | --- |
| 1 | C1-C2-C3-C4 -179°; C3-C4-C5-O6 21°; C4-C5-O7-C8 -172°; C5-O7-C8-C9 116°; C3-C4-S14-C15 109° | 0.00 |
| 2 | C1-C2-C3-C4 -180°; C3-C4-C5-O6 -159°; C4-C5-O7-C8 -178°; C5-O7-C8-C9 -68°; C3-C4-S14-C15 117° | 0.03 |
| 3 | C1-C2-C3-C4 179°; C3-C4-C5-O6 -159°; C4-C5-O7-C8 -178°; C5-O7-C8-C9 96°; C3-C4-S14-C15 117° | 0.14 |

**C=C/C=C(\C(=O)Oc1ccccc1)S(C)(=O)=O**

| conformer | shape | relative energy (kcal/mol) |
| --- | --- | --- |
| 1 | C1-C2-C3-C4 -179°; C3-C4-C5-O6 -29°; C4-C5-O7-C8 171°; C5-O7-C8-C9 -99°; C3-C4-S14-C15 -109° | 0.00 |
| 2 | C1-C2-C3-C4 178°; C3-C4-C5-O6 27°; C4-C5-O7-C8 -170°; C5-O7-C8-C9 -71°; C3-C4-S14-C15 109° | 0.03 |
| 3 | C1-C2-C3-C4 178°; C3-C4-C5-O6 -141°; C4-C5-O7-C8 178°; C5-O7-C8-C9 -75°; C3-C4-S14-C15 112° | 0.60 |
| 4 | C1-C2-C3-C4 -179°; C3-C4-C5-O6 138°; C4-C5-O7-C8 -178°; C5-O7-C8-C9 -120°; C3-C4-S14-C15 -112° | 0.62 |